Computed reaction enthalpies from bond strengths (isolated molecules, 298.15 K, bond dissociation enthalpies in kJ/mol, ±2 kJ/mol)

Cc1ccc2nc(F)[nH]c2c1 + hydrogen fluoride (F) → Fc1ccc2nc(F)[nH]c2c1 + methane (C): ΔH 37.3 kJ/mol
  broken: C-C in Cc1ccc2nc(F)[nH]c2c1 432.5, F-H in hydrogen fluoride (F) 570.3
  formed: C-F in Fc1ccc2nc(F)[nH]c2c1 527.5, C-H in methane (C) 438.0